Conformers of NC(=O)[C@@]1(F)CCCC[C@H]1SCn1cnnc1NO, calculated (isolated molecules, atoms numbered as in the SMILES, hydrogens last, machine-learned potential, ±0.4 kJ/mol)

conformer  shape                                                                                                                                                                                                                          ΔE (kJ/mol)
1          H20-N1-C2-O3 -9°; N1-C2-C4-F5 25°; C9-C10-S11-C12 -119°; C10-S11-C12-N13 -63°; S11-C12-N13-C14 114°; C2 on C4 equatorial; F5 on C4 axial; S11 on C10 axial; hydrogen bond N18-H···O3 2.13 Å                                    0.0
2          H20-N1-C2-O3 4°; N1-C2-C4-F5 33°; C9-C10-S11-C12 53°; C10-S11-C12-N13 171°; S11-C12-N13-C14 105°; C2 on C4 equatorial; F5 on C4 axial; S11 on C10 axial; hydrogen bond O19-H···O3 1.79 Å                                       14.6
3          H20-N1-C2-O3 7°; N1-C2-C4-F5 29°; C9-C10-S11-C12 -142°; C10-S11-C12-N13 -158°; S11-C12-N13-C14 -75°; C2 on C4 equatorial; F5 on C4 axial; S11 on C10 axial; hydrogen bond N18-H···O3 1.96 Å; hydrogen bond O19-H···N16 2.07 Å  16.0
4          H20-N1-C2-O3 -177°; N1-C2-C4-F5 -4°; C9-C10-S11-C12 -166°; C10-S11-C12-N13 -93°; S11-C12-N13-C14 124°                                                                                                                          20.6
5          H20-N1-C2-O3 -179°; N1-C2-C4-F5 21°; C9-C10-S11-C12 -162°; C10-S11-C12-N13 42°; S11-C12-N13-C14 48°; hydrogen bond N1-H···O19 2.14 Å; hydrogen bond N18-H···O3 1.92 Å; hydrogen bond O19-H···N16 2.08 Å                        20.7